A relaxed molecule: calculated positions (Å); atoms in the order of the SMILES, hydrogens last

## ClCc1ccc(-c2ccc(Cl)cc2)o1

22
ClCc1ccc(-c2ccc(Cl)cc2)o1
Cl -2.358 -3.130 -2.423
C -2.189 -3.130 -0.631
C -1.919 -1.782 -0.107
C -2.689 -0.873 0.544
C -1.861 0.267 0.768
C -0.642 -0.031 0.234
C 0.612 0.700 0.140
C 0.694 2.017 0.602
C 1.885 2.723 0.527
C 3.005 2.109 -0.021
Cl 4.494 2.984 -0.115
C 2.946 0.805 -0.490
C 1.750 0.103 -0.408
O -0.667 -1.286 -0.299
H -1.380 -3.817 -0.406
H -3.121 -3.508 -0.227
H -3.721 -1.000 0.820
H -2.134 1.181 1.263
H -0.177 2.496 1.025
H 1.948 3.739 0.884
H 3.828 0.345 -0.912
H 1.698 -0.912 -0.771

Bonds of each atom but hydrogen, with their lengths:
Cl1: C2 1.800
C2: Cl1 1.800, C3 1.471, H15 1.085, H16 1.084
C3: C2 1.471, C4 1.358, O14 1.360
C4: C3 1.358, C5 1.427, H17 1.076
C5: C4 1.427, C6 1.364, H18 1.075
C6: C5 1.364, C7 1.455, O14 1.364
C7: C6 1.455, C8 1.398, C13 1.397
C8: C7 1.398, C9 1.387, H19 1.080
C9: C8 1.387, C10 1.390, H20 1.079
C10: C9 1.390, Cl11 1.730, C12 1.387
Cl11: C10 1.730
C12: C10 1.387, C13 1.389, H21 1.081
C13: C7 1.397, C12 1.389, H22 1.079
O14: C3 1.360, C6 1.364